Computed acidities (gas phase, 298.15 K, ±1.9 kJ/mol)

**CC#CC(C)C(=O)O**

ion formed: atom; deprotonation enthalpy (kJ/mol)
- CC#CC(C)C(=O)[O-]: O; 1432.1
- CC#C[C-](C)C(=O)O: C; 1482.1

**C#CCC(C)S**

- C#CCC(C)[S-]: S; 1458.8
- [C-]#CCC(C)S: C; 1559.8

**C=Cc1cncc(O)c1**

- C=Cc1cncc([O-])c1: O; 1426.9

**OOCB(O)O**

- [O-]B(O)COO: O; 1420.3

**CC(=O)CCOCCF**

- CC(=O)[CH-]COCCF: C; 1492.4
- [CH2-]C(=O)CCOCCF: C; 1521.9

**CC(=NO)C1CCSC1**

- CC(=N[O-])C1CCSC1: O; 1505.5

**FC(F)(F)CNCS**

- FC(F)(F)CNC[S-]: S; 1434.6

**N#CCC1NC1O**

- N#CCC1NC1[O-]: O; 1467.6
- N#C[CH-]C1NC1O: C; 1507.4
- N#CCC1[N-]C1O: N; 1519.4

**CP(C)C(O)(O)CCO**

- CP(C)C([O-])(O)CCO: O; 1456.8